**Computed effects of one substituent (isolated molecules, 298.15 K, machine-learned potential, ±0.6 kcal/mol)**

**Bond dissociation enthalpy**

substituent      molecule               product                        bond dissociation enthalpy (kcal/mol)
hydroxy          CSC(O)C(=O)OCO         CS[C](O)C(=O)OCO + [H]         80.3
amino            CSC(O)C(=O)OCN         CS[C](O)C(=O)OCN + [H]         80.5
trifluoromethyl  CSC(O)C(=O)OCC(F)(F)F  CS[C](O)C(=O)OCC(F)(F)F + [H]  80.7
aminomethyl      CSC(O)C(=O)OCCN        CS[C](O)C(=O)OCCN + [H]        81.2
vinyl            C=CCOC(=O)C(O)SC       C=CCOC(=O)[C](O)SC + [H]       81.5
isopropyl        CSC(O)C(=O)OCC(C)C     CS[C](O)C(=O)OCC(C)C + [H]     82.0
cyclopropyl      CSC(O)C(=O)OCC1CC1     CS[C](O)C(=O)OCC1CC1 + [H]     82.7
ethynyl          C#CCOC(=O)C(O)SC       C#CCOC(=O)[C](O)SC + [H]       83.3
H                COC(=O)C(O)SC          COC(=O)[C](O)SC + [H]          83.6
acetoxy          CSC(O)C(=O)OCOC(C)=O   CS[C](O)C(=O)OCOC(C)=O + [H]   84.6
carboxy          CSC(O)C(=O)OCC(=O)O    CS[C](O)C(=O)OCC(=O)O + [H]    84.6
methoxycarbonyl  COC(=O)COC(=O)C(O)SC   COC(=O)COC(=O)[C](O)SC + [H]   84.7

**Deprotonation enthalpy**

substituent    molecule                       product                           deprotonation enthalpy (kcal/mol)
chloro         CSc1cccc(S(=O)(=O)NCCl)c1      CSc1cccc(S(=O)(=O)[N-]CCl)c1      330.0
carbamoyl      CSc1cccc(S(=O)(=O)NCC(N)=O)c1  CSc1cccc(S(=O)(=O)[N-]CC(N)=O)c1  330.3
fluoro         CSc1cccc(S(=O)(=O)NCF)c1       CSc1cccc(S(=O)(=O)[N-]CF)c1       333.3
mercapto       CSc1cccc(S(=O)(=O)NCS)c1       CSc1cccc(S(=O)(=O)[N-]CS)c1       334.1
hydroxymethyl  CSc1cccc(S(=O)(=O)NCCO)c1      CSc1cccc(S(=O)(=O)[N-]CCO)c1      335.2
hydroxy        CSc1cccc(S(=O)(=O)NCO)c1       CSc1cccc(S(=O)(=O)[N-]CO)c1       336.5
aminomethyl    CSc1cccc(S(=O)(=O)NCCN)c1      CSc1cccc(S(=O)(=O)[N-]CCN)c1      338.7
amino          CSc1cccc(S(=O)(=O)NCN)c1       CSc1cccc(S(=O)(=O)[N-]CN)c1       339.0
dimethylamino  CSc1cccc(S(=O)(=O)NCN(C)C)c1   CSc1cccc(S(=O)(=O)[N-]CN(C)C)c1   339.1
vinyl          C=CCNS(=O)(=O)c1cccc(SC)c1     C=CC[N-]S(=O)(=O)c1cccc(SC)c1     339.9
isopropyl      CSc1cccc(S(=O)(=O)NCC(C)C)c1   CSc1cccc(S(=O)(=O)[N-]CC(C)C)c1   340.6
ethyl          CCCNS(=O)(=O)c1cccc(SC)c1      CCC[N-]S(=O)(=O)c1cccc(SC)c1      341.2

**Oxime formation with NO**

substituent      molecule                   product                         reaction enthalpy (kcal/mol)
H                O=CCC(=O)O                 O=C(O)CC=NO + O                 -14.8
propynyl         CC#CC(=O)CC(=O)O           CC#CC(CC(=O)O)=NO + O           -12.9
cyanomethyl      N#CCC(=O)CC(=O)O           N#CCC(CC(=O)O)=NO + O           -12.7
4-cyanophenyl    N#Cc1ccc(C(=O)CC(=O)O)cc1  N#Cc1ccc(C(CC(=O)O)=NO)cc1 + O  -12.1
hydroxymethyl    O=C(O)CC(=O)CO             O=C(O)CC(CO)=NO + O             -11.9
isopropenyl      C=C(C)C(=O)CC(=O)O         C=C(C)C(CC(=O)O)=NO + O         -11.4
propargyl        C#CCC(=O)CC(=O)O           C#CCC(CC(=O)O)=NO + O           -11.4
2-furyl          O=C(O)CC(=O)c1ccco1        O=C(O)CC(=NO)c1ccco1 + O        -11.4
2-hydroxyethyl   O=C(O)CC(=O)CCO            O=C(O)CC(CCO)=NO + O            -10.4
4-methylphenyl   Cc1ccc(C(=O)CC(=O)O)cc1    Cc1ccc(C(CC(=O)O)=NO)cc1 + O    -9.9
4-methoxyphenyl  COc1ccc(C(=O)CC(=O)O)cc1   COc1ccc(C(CC(=O)O)=NO)cc1 + O   -9.4
4-aminophenyl    Nc1ccc(C(=O)CC(=O)O)cc1    Nc1ccc(C(CC(=O)O)=NO)cc1 + O    -6.2